## Bond strengths (computed, gas phase, 298.15 K, ±0.5 kcal/mol)

### OB(O)c1nccc(Cc2ccccc2)n1

bond,radicals formed,bond dissociation enthalpy (kcal/mol)
C-H,OB(O)c1nccc([CH]c2ccccc2)n1 + [H],83.1
C-C,OB(O)c1n[c]ccn1 + [CH2]c1ccccc1,88.2
C-C,[CH2]c1ccnc(B(O)O)n1 + [c]1ccccc1,93.4
C-H,OB(O)c1n[c]cc(Cc2ccccc2)n1 + [H],107.5
C-H,OB(O)c1nccc(Cc2[c]cccc2)n1 + [H],113.0
C-H,OB(O)c1nccc(Cc2c[c]ccc2)n1 + [H],113.2
C-H,OB(O)c1nccc(Cc2cc[c]cc2)n1 + [H],113.5
C-H,OB(O)c1nc[c]c(Cc2ccccc2)n1 + [H],114.5
C-B,O[B]O + [c]1nccc(Cc2ccccc2)n1,115.7
O-H,[O]B(O)c1nccc(Cc2ccccc2)n1 + [H],118.6
B-O,[OH] + O[B]c1nccc(Cc2ccccc2)n1,153.8

### OB(O)c1ncccn1

bond,radicals formed,bond dissociation enthalpy (kcal/mol)
C-H,OB(O)c1n[c]ccn1 + [H],106.8
C-H,OB(O)c1nc[c]cn1 + [H],114.3
C-B,O[B]O + [c]1ncccn1,115.4
O-H,[O]B(O)c1ncccn1 + [H],118.6
B-O,[OH] + O[B]c1ncccn1,154.2

### OCCc1ncccn1

bond,radicals formed,bond dissociation enthalpy (kcal/mol)
C-C,[CH2]O + [CH2]c1ncccn1,79.6
C-H,OC[CH]c1ncccn1 + [H],91.0
C-H,O[CH]Cc1ncccn1 + [H],94.1
C-O,[OH] + [CH2]Cc1ncccn1,97.3
C-C,[CH2]CO + [c]1ncccn1,104.7
C-H,OCCc1n[c]ccn1 + [H],106.4
O-H,[O]CCc1ncccn1 + [H],107.6
C-H,OCCc1nc[c]cn1 + [H],114.9